## Bonds broken and formed, computed (gas phase, 298.15 K, bond dissociation enthalpies in kcal/mol, machine-learned potential, ±0.5 kcal/mol)

O=C(CC(=O)c1ccncc1)Oc1ccccc1 + OO → O=C(O)c1ccncc1 + O=C(CO)Oc1ccccc1; broken C-C in O=C(CC(=O)c1ccncc1)Oc1ccccc1 80.0, O-O in OO 50.1; formed C-O in O=C(O)c1ccncc1 110.3, C-O in O=C(CO)Oc1ccccc1 90.7; ΔH 130.1 - 201.0 = -70.9 kcal/mol

O=C(CC(=O)c1ccncc1)c1ccccc1 + O → Oc1ccncc1 + O=CCC(=O)c1ccccc1; broken C-C in O=C(CC(=O)c1ccncc1)c1ccccc1 97.6, O-H in O 118.6; formed C-O in Oc1ccncc1 112.4, C-H in O=CCC(=O)c1ccccc1 89.8; ΔH 216.2 - 202.2 = 14.0 kcal/mol

O=C(CCO)CC(=O)C(F)F + Br → OCCBr + O=CCC(=O)C(F)F; broken C-C in O=C(CCO)CC(=O)C(F)F 87.6, Br-H in Br 87.2; formed C-Br in OCCBr 72.4, C-H in O=CCC(=O)C(F)F 90.2; ΔH 174.8 - 162.6 = 12.2 kcal/mol

O=C(CCO)CC(=O)[N+](=O)[O-] + O → O=C(CO)CC(=O)[N+](=O)[O-] + CO; broken C-C in O=C(CCO)CC(=O)[N+](=O)[O-] 83.3, O-H in O 118.6; formed C-O in O=C(CO)CC(=O)[N+](=O)[O-] 89.2, C-H in CO 96.0; ΔH 201.9 - 185.2 = 16.7 kcal/mol

O=C(CO)CC(=O)C1CO1 + Br → O=C(Br)CO + CC(=O)C1CO1; broken C-C in O=C(CO)CC(=O)C1CO1 79.5, Br-H in Br 87.2; formed C-Br in O=C(Br)CO 69.8, C-H in CC(=O)C1CO1 95.7; ΔH 166.7 - 165.5 = 1.2 kcal/mol

O=C(CO)CC(=O)CF + C → CC(=O)CC(=O)CF + CO; broken C-C in O=C(CO)CC(=O)CF 82.9, C-H in C 104.7; formed C-C in CC(=O)CC(=O)CF 85.7, C-H in CO 96.0; ΔH 187.6 - 181.7 = 5.9 kcal/mol